Calculated conformers (gas phase, atoms numbered as in the SMILES, hydrogens last, machine-learned potential, ±0.004 eV):

O=C(NO)Nc1ccco1

conformer: shape | relative energy (eV)
1: O1-C2-N3-O4 -161°; C2-N3-O4-H12 -126°; O1-C2-N5-C6 0°; C2-N5-C6-C7 -4° | 0.000
2: O1-C2-N3-O4 -161°; C2-N3-O4-H12 -125°; O1-C2-N5-C6 -2°; C2-N5-C6-C7 95° | 0.107
3: O1-C2-N3-O4 11°; C2-N3-O4-H12 -4°; O1-C2-N5-C6 172°; C2-N5-C6-C7 -119°; hydrogen bond O4-H···O1 1.93 Å | 0.110
4: O1-C2-N3-O4 -14°; C2-N3-O4-H12 6°; O1-C2-N5-C6 179°; C2-N5-C6-C7 34°; hydrogen bond O4-H···O1 1.93 Å | 0.113
5: O1-C2-N3-O4 6°; C2-N3-O4-H12 2°; O1-C2-N5-C6 -1°; C2-N5-C6-C7 -3°; hydrogen bond O4-H···O1 1.93 Å | 0.125

COCO[C@](NN)(OC(C)(C)CCl)c1nn[nH]c1Br

1: C1-O2-C3-O4 166°; O2-C3-O4-C5 -98°; C3-O4-C5-N6 48°; O4-C5-N6-N7 67°; C5-N6-N7-H26 44°; hydrogen bond N7-H···O2 2.18 Å | 0.000
2: C1-O2-C3-O4 66°; O2-C3-O4-C5 75°; C3-O4-C5-N6 -71°; O4-C5-N6-N7 176°; C5-N6-N7-H26 70°; hydrogen bond N6-H···O2 2.17 Å | 0.016
3: C1-O2-C3-O4 66°; O2-C3-O4-C5 -158°; C3-O4-C5-N6 73°; O4-C5-N6-N7 52°; C5-N6-N7-H26 87° | 0.055
4: C1-O2-C3-O4 -68°; O2-C3-O4-C5 -147°; C3-O4-C5-N6 70°; O4-C5-N6-N7 50°; C5-N6-N7-H26 86° | 0.056
5: C1-O2-C3-O4 180°; O2-C3-O4-C5 141°; C3-O4-C5-N6 52°; O4-C5-N6-N7 -178°; C5-N6-N7-H26 81°; hydrogen bond N7-H···N15 2.27 Å | 0.091

C(=C/c1cccc2nccnc12)/c1nnsn1

1: C1-C2-C3-C4 -135°; C2-C1-C13-N14 27° | 0.000
2: C1-C2-C3-C4 -136°; C2-C1-C13-N14 30° | 0.000
3: C1-C2-C3-C4 -45°; C2-C1-C13-N14 176° | 0.004
4: C1-C2-C3-C4 -46°; C2-C1-C13-N14 171° | 0.005
5: C1-C2-C3-C4 93°; C2-C1-C13-N14 6° | 0.059

C(=C\c1cccc2nccnc12)/c1nnsn1

1: C1-C2-C3-C4 1°; C2-C1-C13-N14 0° | 0.000
2: C1-C2-C3-C4 -179°; C2-C1-C13-N14 0° | 0.003
3: C1-C2-C3-C4 -180°; C2-C1-C13-N14 -179° | 0.018